# Reaction thermochemistry (calculated, gas phase, 298.15 K, ±0.03 eV)

| reaction | type | ΔH (eV) |
| --- | --- | --- |
| CC(=O)NCNC(=O)CN + CC(C)C -> CC(=O)NCNC(=O)C(N)C(C)C + C | reverse of the exchange of groups with methane | -0.230 |
| CC(=O)NCNC(=O)C(N)(Cl)C(C)C + Cl -> CC(=O)NCNC(=O)C(N)C(C)C + ClCl | reverse of the chlorination of a saturated carbon | 1.305 |
| CC(=O)NCNC(=O)C(N)(Cl)C(F)(F)F + Cl -> CC(=O)NCNC(=O)C(N)C(F)(F)F + ClCl | reverse of the chlorination of a saturated carbon | 1.223 |